**Calculated proton affinities (isolated molecules, 298.15 K, machine-learned potential, ±0.5 kcal/mol)**

CS(=O)(=O)CC(O)Cc1ccccc1:

| ion formed | atom | proton affinity (kcal/mol) |
| --- | --- | --- |
| CS(=O)(=[OH+])CC(O)Cc1ccccc1 | O | 205.7 |
| CS(=O)(=O)CC([OH2+])Cc1ccccc1 | O | 204.6 |

Oc1ccccc1:

| ion formed | atom | proton affinity (kcal/mol) |
| --- | --- | --- |
| [OH2+]c1ccccc1 | O | 177.6 |

NC(=O)c1ccc(CCO)cc1:

| ion formed | atom | proton affinity (kcal/mol) |
| --- | --- | --- |
| NC(=[OH+])c1ccc(CCO)cc1 | O | 216.4 |
| NC(=O)c1ccc(CC[OH2+])cc1 | O | 192.0 |

C=CC=C(C)OC:

| ion formed | atom | proton affinity (kcal/mol) |
| --- | --- | --- |
| C=CC=C(C)[OH+]C | O | 190.2 |

CCC(N)C(=O)OCNC(C)=O:

| ion formed | atom | proton affinity (kcal/mol) |
| --- | --- | --- |
| CCC([NH3+])C(=O)OCNC(C)=O | N | 228.7 |
| CCC(N)C(=O)OCNC(C)=[OH+] | O | 217.1 |
| CCC(N)C(=[OH+])OCNC(C)=O | O | 215.8 |

OCCC1C=C1:

| ion formed | atom | proton affinity (kcal/mol) |
| --- | --- | --- |
| [OH2+]CCC1C=C1 | O | 193.4 |

COC(=O)CSCF:

| ion formed | atom | proton affinity (kcal/mol) |
| --- | --- | --- |
| COC(=[OH+])CSCF | O | 202.0 |
| COC(=O)C[SH+]CF | S | 192.0 |
| C[OH+]C(=O)CSCF | O | 184.3 |